## Geometry, calculated (isolated molecules, Å, at the energy minimum)

### CN(C)[C@@H]1CC[C@@H](C#N)CC1, C9H16N2

27
C9H16N2
N 1.833 4.306 -1.550
H -0.713 -0.655 -1.933
C 1.029 1.731 0.626
C 0.204 0.566 1.159
H -1.637 0.423 -0.898
H -0.603 2.737 -0.346
N -0.866 -1.593 0.641
H 1.180 0.908 -1.999
C -0.625 0.090 -1.144
C 0.193 1.256 -1.685
C 0.377 2.336 -0.618
H -0.924 -3.035 2.138
H -1.671 -2.285 -1.180
H 0.979 -0.945 -0.157
H -0.777 0.918 1.490
H 1.145 2.493 1.396
H -0.292 1.678 -2.565
C -1.085 -2.646 -0.341
H -1.644 -3.453 0.128
C 1.178 3.447 -1.136
C -0.011 -0.527 0.113
H -0.140 -3.063 -0.726
H -0.295 -1.485 2.666
H 2.032 1.388 0.360
H 0.713 0.164 2.033
H 0.723 -2.561 1.685
C -0.303 -2.192 1.842

Rotational constants (GHz): 2.961, 0.550, 0.484

### COc1cc(SC)cc2sccc12, C10H10OS2

23
C10H10OS2
H -0.739 2.573 -4.252
C 0.034 0.630 -1.192
H 3.025 -1.949 -0.045
C 3.038 -1.418 0.908
C -1.467 0.122 0.582
S 0.520 1.325 -2.732
H 3.623 -1.978 1.630
H -0.326 -1.656 3.213
C -1.237 0.728 -0.662
C -0.988 2.116 -3.298
C -0.473 -0.564 1.287
C -0.943 -1.096 2.529
C -2.254 -0.813 2.739
C 0.816 -0.646 0.718
H -1.308 2.892 -2.606
H 2.042 -0.104 -0.956
O 1.734 -1.322 1.452
S -2.961 0.101 1.454
H -1.783 1.390 -3.447
H -2.859 -1.091 3.586
H -2.033 1.247 -1.173
C 1.063 -0.057 -0.503
H 3.477 -0.430 0.768

Rotational constants (GHz): 0.784, 0.511, 0.311

### C[Si](C)(C)n1ccc(=O)cc1, C8H13NOSi

24
C8H13NOSi
C 0.968 1.474 0.009
N 0.284 0.325 0.337
H -0.975 -0.466 -3.238
O 2.305 2.501 3.167
C -2.389 -0.719 -0.298
H -0.386 -3.013 -1.543
C 1.646 2.219 0.912
H -2.985 -1.297 -1.006
C 1.699 1.850 2.320
H -0.233 -0.965 1.892
H 0.059 -2.835 0.151
H -2.811 0.285 -0.242
C 0.311 -0.058 1.661
C 0.132 -2.367 -0.831
H 2.167 3.109 0.594
Si -0.613 -0.665 -0.839
H 0.936 1.752 -1.034
C -0.440 0.138 -2.503
H 0.948 0.279 3.645
C 0.963 0.630 2.624
H 1.185 -2.333 -1.109
H -0.870 1.139 -2.525
H 0.600 0.200 -2.825
H -2.500 -1.184 0.682

Rotational constants (GHz): 2.054, 0.548, 0.501

### CCC(=O)C(=O)OC(C)=O, C6H8O4

18
C6H8O4
H 2.827 -2.211 1.615
C -0.359 0.503 -0.583
C -0.493 -0.960 -1.032
O 0.579 -1.769 -0.739
O 0.727 1.024 -0.629
H -2.384 3.084 0.465
H 2.503 -3.190 0.156
C -1.638 1.180 -0.198
H -0.745 2.723 1.015
H -2.336 1.057 -1.028
C 1.110 -1.631 0.524
O 0.483 -1.139 1.417
H -1.022 3.198 -0.652
H 3.144 -1.560 -0.012
H -2.059 0.599 0.627
O -1.390 -1.351 -1.712
C 2.489 -2.192 0.586
C -1.436 2.634 0.180

Rotational constants (GHz): 2.229, 0.941, 0.780

### CSc1nc([C@H](O)c2scc(N(C)C)c2/C=N\O)no1, C11H14N4O3S2

34
C11H14N4O3S2
C 0.222 -0.250 0.692
C 1.146 0.725 0.418
C 1.947 3.182 -1.258
O 2.402 -1.097 -1.135
H 3.008 -1.699 -1.574
S -3.362 -4.286 -1.233
O 0.170 -2.002 2.371
H 0.247 4.430 1.332
N 0.333 -3.381 -0.771
H 1.560 -1.873 0.919
H 1.195 3.334 -2.043
H 2.458 2.243 -1.447
H -4.311 -2.260 -0.358
C -4.428 -3.319 -0.149
H -0.786 -1.945 2.463
C 0.556 2.031 0.319
N 3.254 -0.313 -0.350
N 1.335 3.175 0.069
S -1.361 0.408 0.826
C -0.797 1.998 0.527
C 0.496 -1.692 1.026
O -0.757 -4.069 -1.356
C 0.641 4.424 0.318
C 2.600 0.532 0.355
H -0.185 4.593 -0.386
H 2.674 3.990 -1.308
H -1.494 2.818 0.500
N -1.613 -2.735 0.187
H 1.349 5.244 0.213
H -5.442 -3.638 -0.375
H -4.193 -3.524 0.890
H 3.227 1.198 0.935
C -1.848 -3.624 -0.729
C -0.242 -2.620 0.111

Rotational constants (GHz): 0.526, 0.167, 0.146